Deprotonation enthalpies, calculated (gas phase, 298.15 K, machine-learned potential, ±0.5 kcal/mol):

**OCNC1NCCO1**

ion formed	atom	deprotonation enthalpy (kcal/mol)
[O-]CNC1NCCO1	O	371.4

**OCNCc1cnno1**

ion formed	atom	deprotonation enthalpy (kcal/mol)
[O-]CNCc1cnno1	O	358.9
OC[N-]Cc1cnno1	N	363.5

**OCNc1cnco1**

ion formed	atom	deprotonation enthalpy (kcal/mol)
OC[N-]c1cnco1	N	351.6
[O-]CNc1cnco1	O	360.1

**OCSc1nc(O)no1**

ion formed	atom	deprotonation enthalpy (kcal/mol)
[O-]c1noc(SCO)n1	O	327.9